# Electron affinities of radicals (computed, isolated molecules, 298.15 K, ±0.5 kcal/mol)

radical,anion,electron affinity (kcal/mol)
CC(C)CC(C)[NH],CC(C)CC(C)[NH-],22.1
CC(C)(C)CC(N)C[NH],CC(C)(C)CC(N)C[NH-],25.6
CC(=O)OCC(C)[NH],CC(=O)OCC(C)[NH-],26.5
CC(C)(C)CC([NH])CN,CC(C)(C)CC([NH-])CN,27.4
CC(=O)OCC([NH])CO,CC(=O)OCC([NH-])CO,39.0
[CH2]C(=O)OCC(C)N,[CH2-]C(=O)OCC(C)N,43.1
CC(=O)OCC(N)C[O],CC(=O)OCC(N)C[O-],52.7
[CH2]C(=O)OCC(N)CO,[CH2-]C(=O)OCC(N)CO,53.4